**Computed conformers of C#C[C@@](C)(c1csc(O)n1)[C@@]12CS[C@@]1([C@H](CO)C(C)(C)C)CCO2 (isolated molecules, atoms numbered as in the SMILES, hydrogens last, from a machine-learned potential, ±0.4 kJ/mol)**

| conformer | shape | energy above the lowest (kJ/mol) |
| --- | --- | --- |
| 1 | C2-C3-C5-C6 11°; S7-C8-O9-H30 0°; C2-C3-C11-C12 -94°; S13-C14-C15-C16 -142°; C14-C15-C16-O17 67°; hydrogen bond O17-H···O24 1.84 Å | 0.00 |
| 2 | C2-C3-C5-C6 -131°; S7-C8-O9-H30 -178°; C2-C3-C11-C12 -176°; S13-C14-C15-C16 -145°; C14-C15-C16-O17 163° | 1.12 |
| 3 | C2-C3-C5-C6 26°; S7-C8-O9-H30 -180°; C2-C3-C11-C12 -174°; S13-C14-C15-C16 70°; C14-C15-C16-O17 120° | 5.92 |
| 4 | C2-C3-C5-C6 24°; S7-C8-O9-H30 -179°; C2-C3-C11-C12 63°; S13-C14-C15-C16 71°; C14-C15-C16-O17 118° | 10.79 |
| 5 | C2-C3-C5-C6 21°; S7-C8-O9-H30 -179°; C2-C3-C11-C12 66°; S13-C14-C15-C16 -124°; C14-C15-C16-O17 -87° | 14.10 |